# Bonds broken and formed, computed (gas phase, 298.15 K, bond dissociation enthalpies in kcal/mol, from a machine-learned potential, ±0.5 kcal/mol)

N#Cc1cc(S)no1 + OO (hydrogen peroxide) -> Oc1cc(S)no1 + N#CO; broken C-C in N#Cc1cc(S)no1 133.5, O-O in OO (hydrogen peroxide) 50.1; formed C-O in Oc1cc(S)no1 118.9, C-O in N#CO 117.6; ΔH 183.6 - 236.5 = -52.9 kcal/mol